# Electron affinities of radicals, calculated (isolated molecules, 298.15 K, machine-learned potential, ±0.5 kcal/mol)

radical: anion, electron affinity (kcal/mol)
- C=CC[N]C=CCl: C=CC[N-]C=CCl, 38.1
- CC(=O)[C]1CCN(S(C)(=O)=O)C(=O)C1: CC(=O)[C-]1CCN(S(C)(=O)=O)C(=O)C1, 51.9
- NC(=O)[CH]NC(=O)OCC(=O)O: NC(=O)[CH-]NC(=O)OCC(=O)O, 52.6
- NC(=O)CNC(=O)O[CH]C(=O)O: NC(=O)CNC(=O)O[CH-]C(=O)O, 55.3
- CC(=O)C1[CH]C(=O)N(S(C)(=O)=O)CC1: CC(=O)C1[CH-]C(=O)N(S(C)(=O)=O)CC1, 58.5
- [CH2]C(=O)C1CCN(S(C)(=O)=O)C(=O)C1: [CH2-]C(=O)C1CCN(S(C)(=O)=O)C(=O)C1, 58.5
- [CH2]S(=O)(=O)N1CCC(C(C)=O)CC1=O: [CH2-]S(=O)(=O)N1CCC(C(C)=O)CC1=O, 59.7
- [NH]C(=O)CNC(=O)OCC(=O)O: [NH-]C(=O)CNC(=O)OCC(=O)O, 88.7
- NC(=O)C[N]C(=O)OCC(=O)O: NC(=O)C[N-]C(=O)OCC(=O)O, 90.1
- NC(=O)CNC(=O)OCC([O])=O: NC(=O)CNC(=O)OCC(=O)[O-], 103.4